Conformers (computed, gas phase, atoms numbered as in the SMILES, hydrogens last, machine-learned potential, ±0.004 eV)

C#Cc1nccc(CCO)n1

{"conformer": "1", "shape": "C6-C7-C8-C9 -151°; C7-C8-C9-O10 -71°; C8-C9-O10-H19 61°; hydrogen bond O10-H···N11 2.09 Å", "delta_e_ev": 0.000}
{"conformer": "2", "shape": "C6-C7-C8-C9 108°; C7-C8-C9-O10 -65°; C8-C9-O10-H19 172°", "delta_e_ev": 0.085}
{"conformer": "3", "shape": "C6-C7-C8-C9 104°; C7-C8-C9-O10 -65°; C8-C9-O10-H19 75°", "delta_e_ev": 0.086}
{"conformer": "4", "shape": "C6-C7-C8-C9 -97°; C7-C8-C9-O10 179°; C8-C9-O10-H19 70°", "delta_e_ev": 0.122}

19
C#Cc1nccc(CCO)n1 conformer 1, 0.000 eV
C -3.273 1.627 -1.607
C -2.458 1.289 -0.786
C -1.480 0.880 0.184
N -1.654 1.306 1.437
C -0.725 0.912 2.310
C 0.348 0.115 1.953
C 0.438 -0.282 0.621
C 1.556 -1.154 0.125
C 1.896 -0.929 -1.344
O 0.899 -1.422 -2.210
N -0.484 0.106 -0.266
H -3.993 1.924 -2.328
H -0.852 1.256 3.328
H 1.091 -0.185 2.677
H 2.438 -0.983 0.745
H 1.267 -2.200 0.254
H 2.811 -1.466 -1.585
H 2.077 0.137 -1.518
H 0.099 -0.930 -1.989

19
C#Cc1nccc(CCO)n1 conformer 2, 0.085 eV
C 2.981 2.461 -1.782
C 2.277 1.524 -1.505
C 1.433 0.406 -1.173
N 1.907 -0.809 -1.466
C 1.107 -1.827 -1.147
C -0.132 -1.647 -0.555
C -0.529 -0.341 -0.297
C -1.832 -0.007 0.365
C -1.612 0.473 1.786
O -1.085 -0.624 2.521
N 0.258 0.694 -0.606
H 3.603 3.286 -2.026
H 1.481 -2.816 -1.375
H -0.760 -2.485 -0.294
H -2.319 0.786 -0.202
H -2.484 -0.880 0.381
H -2.561 0.806 2.213
H -0.913 1.313 1.778
H -0.819 -0.313 3.387

19
C#Cc1nccc(CCO)n1 conformer 3, 0.086 eV
C -1.664 -3.882 -0.408
C -0.969 -2.903 -0.515
C -0.139 -1.736 -0.644
N 0.584 -1.636 -1.766
C 1.342 -0.545 -1.863
C 1.390 0.424 -0.872
C 0.605 0.219 0.258
C 0.533 1.210 1.379
C -0.772 1.999 1.325
O -0.863 2.803 0.161
N -0.171 -0.865 0.370
H -2.275 -4.744 -0.316
H 1.929 -0.449 -2.767
H 2.011 1.302 -0.970
H 1.371 1.903 1.323
H 0.578 0.670 2.325
H -1.617 1.311 1.397
H -0.816 2.685 2.168
H -1.059 2.234 -0.586

19
C#Cc1nccc(CCO)n1 conformer 4, 0.122 eV
C 2.221 -3.628 0.711
C 1.321 -2.830 0.628
C 0.247 -1.879 0.535
N -0.995 -2.375 0.555
C -1.973 -1.474 0.473
C -1.730 -0.114 0.375
C -0.401 0.297 0.363
C -0.008 1.732 0.203
C 0.341 2.026 -1.255
O 0.696 3.381 -1.454
N 0.596 -0.592 0.440
H 3.010 -4.334 0.785
H -2.984 -1.862 0.487
H -2.538 0.600 0.311
H -0.818 2.391 0.514
H 0.864 1.927 0.828
H -0.528 1.848 -1.886
H 1.137 1.351 -1.580
H 1.543 3.535 -1.031

FC(F)[C@H]1C[C@@H](CSc2ccccc2)[C@@H](F)C1

{"conformer": "1", "shape": "F1-C2-C4-C5 178°; C5-C6-C7-S8 -178°; C6-C7-S8-C9 64°; C7-S8-C9-C10 -124°", "delta_e_ev": 0.000}
{"conformer": "2", "shape": "F1-C2-C4-C5 61°; C5-C6-C7-S8 -60°; C6-C7-S8-C9 -58°; C7-S8-C9-C10 117°", "delta_e_ev": 0.010}
{"conformer": "3", "shape": "F1-C2-C4-C5 178°; C5-C6-C7-S8 -168°; C6-C7-S8-C9 -75°; C7-S8-C9-C10 -52°", "delta_e_ev": 0.021}
{"conformer": "4", "shape": "F1-C2-C4-C5 179°; C5-C6-C7-S8 -67°; C6-C7-S8-C9 81°; C7-S8-C9-C10 -124°", "delta_e_ev": 0.040}
{"conformer": "5", "shape": "F1-C2-C4-C5 -64°; C5-C6-C7-S8 -177°; C6-C7-S8-C9 63°; C7-S8-C9-C10 59°", "delta_e_ev": 0.056}

N#C[C@H](N)C(=O)OCC(F)(F)F

{"conformer": "1", "shape": "C2-C3-N4-H14 -71°; C2-C3-C5-O6 99°; C3-C5-O7-C8 177°; C5-O7-C8-C9 175°; O7-C8-C9-F10 -180°", "delta_e_ev": 0.000}
{"conformer": "2", "shape": "C2-C3-N4-H14 -74°; C2-C3-C5-O6 103°; C3-C5-O7-C8 174°; C5-O7-C8-C9 -100°; O7-C8-C9-F10 60°", "delta_e_ev": 0.011}
{"conformer": "3", "shape": "C2-C3-N4-H14 -63°; C2-C3-C5-O6 123°; C3-C5-O7-C8 178°; C5-O7-C8-C9 -100°; O7-C8-C9-F10 -62°", "delta_e_ev": 0.031}
{"conformer": "4", "shape": "C2-C3-N4-H14 61°; C2-C3-C5-O6 -101°; C3-C5-O7-C8 -179°; C5-O7-C8-C9 -171°; O7-C8-C9-F10 -179°", "delta_e_ev": 0.038}
{"conformer": "5", "shape": "C2-C3-N4-H14 78°; C2-C3-C5-O6 144°; C3-C5-O7-C8 -177°; C5-O7-C8-C9 174°; O7-C8-C9-F10 -61°", "delta_e_ev": 0.068}

17
N#C[C@H](N)C(=O)OCC(F)(F)F conformer 1, 0.000 eV
N -1.610 2.962 -0.789
C -1.659 1.882 -0.378
C -1.771 0.518 0.188
N -2.697 0.393 1.289
C -0.385 0.106 0.668
O -0.016 0.175 1.806
O 0.367 -0.314 -0.356
C 1.704 -0.648 -0.000
C 2.350 -1.222 -1.236
F 3.612 -1.553 -0.951
F 2.369 -0.350 -2.240
F 1.721 -2.318 -1.657
H -2.059 -0.148 -0.624
H -2.316 0.847 2.110
H -3.582 0.824 1.063
H 2.251 0.237 0.315
H 1.720 -1.391 0.792

17
N#C[C@H](N)C(=O)OCC(F)(F)F conformer 2, 0.011 eV
N -1.503 0.402 -2.724
C -0.657 -0.166 -2.177
C 0.416 -0.945 -1.518
N 0.377 -2.366 -1.775
C 0.303 -0.713 -0.017
O -0.158 -1.503 0.753
O 0.783 0.505 0.298
C 0.622 0.909 1.651
C -0.567 1.839 1.752
F -1.686 1.246 1.343
F -0.397 2.938 1.020
F -0.729 2.211 3.024
H 1.366 -0.528 -1.851
H -0.383 -2.787 -1.257
H 0.239 -2.548 -2.759
H 0.458 0.052 2.298
H 1.516 1.452 1.939

17
N#C[C@H](N)C(=O)OCC(F)(F)F conformer 3, 0.031 eV
N -2.648 0.382 -1.647
C -2.135 -0.322 -0.888
C -1.480 -1.185 0.105
N -2.386 -1.474 1.190
C -0.158 -0.535 0.537
O 0.115 -0.260 1.669
O 0.650 -0.370 -0.527
C 1.893 0.275 -0.279
C 1.795 1.724 -0.700
F 1.549 1.845 -2.002
F 0.827 2.359 -0.041
F 2.952 2.337 -0.438
H -1.216 -2.116 -0.402
H -2.636 -0.617 1.666
H -1.917 -2.055 1.871
H 2.151 0.229 0.775
H 2.644 -0.216 -0.889

17
N#C[C@H](N)C(=O)OCC(F)(F)F conformer 4, 0.038 eV
N -1.215 3.329 -0.299
C -0.898 2.486 0.427
C -0.444 1.428 1.358
N 0.978 1.442 1.641
C -0.849 0.076 0.783
O -1.788 -0.571 1.144
O -0.010 -0.280 -0.203
C -0.316 -1.528 -0.811
C 0.844 -1.866 -1.714
F 0.594 -3.024 -2.329
F 1.037 -0.936 -2.647
F 1.979 -1.997 -1.029
H -1.001 1.538 2.286
H 1.238 2.317 2.075
H 1.507 1.349 0.785
H -0.429 -2.309 -0.063
H -1.225 -1.454 -1.404

C/C(O)=C/CF

{"conformer": "1", "shape": "C1-C2-O3-H10 -166°; C2-C4-C5-F6 -42°", "delta_e_ev": 0.000}
{"conformer": "2", "shape": "C1-C2-O3-H10 -180°; C2-C4-C5-F6 0°", "delta_e_ev": 0.010}
{"conformer": "3", "shape": "C1-C2-O3-H10 -1°; C2-C4-C5-F6 1°", "delta_e_ev": 0.296}

13
C/C(O)=C/CF conformer 1, 0.000 eV
C -0.371 1.964 -0.058
C 0.107 0.569 0.147
O 1.225 0.532 0.919
C -0.481 -0.521 -0.363
C -0.013 -1.911 -0.100
F 1.393 -1.992 -0.157
H 0.398 2.554 -0.555
H -1.280 1.981 -0.652
H -0.568 2.429 0.908
H 1.618 -0.345 0.851
H -1.347 -0.390 -0.993
H -0.398 -2.607 -0.841
H -0.283 -2.264 0.896

13
C/C(O)=C/CF conformer 2, 0.010 eV
C -1.986 -0.208 -0.079
C -0.512 -0.189 -0.299
O -0.193 -0.742 -1.499
C 0.361 0.312 0.585
C 1.846 0.387 0.471
F 2.309 -0.163 -0.732
H -2.350 -1.235 -0.105
H -2.246 0.240 0.875
H -2.485 0.337 -0.880
H 0.764 -0.712 -1.603
H -0.042 0.720 1.501
H 2.337 -0.165 1.272
H 2.197 1.419 0.493

13
C/C(O)=C/CF conformer 3, 0.296 eV
C 0.412 0.871 -1.607
C 0.347 0.314 -0.221
O 1.373 0.687 0.600
C -0.637 -0.487 0.194
C -0.845 -1.125 1.528
F 0.137 -0.813 2.444
H 0.415 1.962 -1.580
H 1.328 0.545 -2.104
H -0.435 0.544 -2.202
H 1.973 1.244 0.102
H -1.403 -0.721 -0.532
H -1.801 -0.809 1.951
H -0.864 -2.212 1.426

C/C(O)=C\CF

{"conformer": "1", "shape": "C1-C2-O3-H10 179°; C2-C4-C5-F6 -103°", "delta_e_ev": 0.000}
{"conformer": "2", "shape": "C1-C2-O3-H10 0°; C2-C4-C5-F6 99°", "delta_e_ev": 0.073}

13
C/C(O)=C\CF conformer 1, 0.000 eV
C -0.619 0.186 1.476
C 0.532 0.297 0.538
O 1.633 0.748 1.204
C 0.558 0.013 -0.771
C -0.599 -0.478 -1.555
F -0.494 -1.855 -1.790
H -1.504 -0.216 0.996
H -0.340 -0.467 2.301
H -0.849 1.165 1.895
H 2.369 0.801 0.588
H 1.497 0.125 -1.302
H -0.641 -0.005 -2.535
H -1.544 -0.314 -1.044

13
C/C(O)=C\CF conformer 2, 0.073 eV
C -0.863 -0.903 0.796
C -0.617 -0.157 -0.473
O -1.560 -0.352 -1.444
C 0.408 0.655 -0.754
C 1.511 0.968 0.183
F 2.644 0.193 -0.100
H -0.913 -1.973 0.585
H -1.815 -0.601 1.235
H -0.079 -0.744 1.526
H -2.229 -0.956 -1.118
H 0.443 1.088 -1.745
H 1.248 0.775 1.220
H 1.822 2.007 0.090

ONCc1nnon1

{"conformer": "1", "shape": "H9-O1-N2-C3 -124°; O1-N2-C3-C4 -54°; N2-C3-C4-N5 -55°", "delta_e_ev": 0.000}
{"conformer": "2", "shape": "H9-O1-N2-C3 123°; O1-N2-C3-C4 52°; N2-C3-C4-N5 -110°", "delta_e_ev": 0.042}
{"conformer": "3", "shape": "H9-O1-N2-C3 -126°; O1-N2-C3-C4 77°; N2-C3-C4-N5 65°", "delta_e_ev": 0.044}
{"conformer": "4", "shape": "H9-O1-N2-C3 124°; O1-N2-C3-C4 169°; N2-C3-C4-N5 -61°", "delta_e_ev": 0.050}
{"conformer": "5", "shape": "H9-O1-N2-C3 52°; O1-N2-C3-C4 -66°; N2-C3-C4-N5 -102°; hydrogen bond O1-H···N8 2.28 Å", "delta_e_ev": 0.163}

12
ONCc1nnon1 conformer 1, 0.000 eV
O -0.238 -1.915 -0.443
N 0.809 -1.396 0.390
C 0.297 -0.181 1.003
C -0.221 0.806 0.012
N 0.542 1.271 -1.043
N -0.169 2.067 -1.701
O -1.413 2.140 -1.087
N -1.410 1.322 -0.003
H -0.348 -2.809 -0.111
H 1.529 -1.133 -0.276
H -0.498 -0.436 1.698
H 1.122 0.263 1.561

12
ONCc1nnon1 conformer 2, 0.042 eV
O 1.414 1.184 -0.680
N 0.024 1.366 -0.986
C -0.608 0.061 -0.865
C -0.336 -0.623 0.436
N 0.459 -1.745 0.577
N 0.499 -2.028 1.797
O -0.271 -1.090 2.483
N -0.788 -0.221 1.584
H 1.851 1.512 -1.469
H -0.308 1.947 -0.223
H -0.255 -0.578 -1.671
H -1.680 0.215 -0.983

12
ONCc1nnon1 conformer 3, 0.044 eV
O -0.493 0.064 -2.076
N -0.935 0.851 -0.962
C -0.981 -0.040 0.189
C 0.390 -0.278 0.709
N 1.184 0.709 1.267
N 2.268 0.179 1.599
O 2.206 -1.176 1.264
N 0.999 -1.424 0.702
H 0.259 0.561 -2.404
H -1.890 1.092 -1.201
H -1.569 0.464 0.957
H -1.438 -1.003 -0.044

12
ONCc1nnon1 conformer 4, 0.050 eV
O -0.652 2.018 1.593
N 0.116 1.281 0.632
C -0.411 -0.081 0.659
C 0.151 -0.825 -0.496
N -0.062 -0.447 -1.809
N 0.539 -1.269 -2.540
O 1.157 -2.204 -1.718
N 0.894 -1.887 -0.426
H 0.023 2.374 2.175
H -0.150 1.698 -0.254
H -1.503 -0.092 0.604
H -0.101 -0.565 1.580